Computed conformers (isolated molecules, atoms numbered as in the SMILES, hydrogens last, ±0.1 kcal/mol)

C[Si](C)(C)[C@@H]1C[C@H]2CCS[C@H]2C1:

conformer: shape | ΔE (kcal/mol)
- 1: C1-Si2-C5-C6 -59° | 0.00
- 2: C1-Si2-C5-C6 -57° | 0.41
- 3: C1-Si2-C5-C6 176° | 2.97

C=C(C)C=C=CC[Si](C)(C)C:

- 1: C1-C2-C4-C5 -180°; C5-C6-C7-Si8 115°; C6-C7-Si8-C9 59° | 0.00
- 2: C1-C2-C4-C5 -180°; C5-C6-C7-Si8 99°; C6-C7-Si8-C9 175° | 0.09

O=[N+]([O-])[C@@H]1C[C@@]1(F)OC(F)(F)F:

- 1: O1-N2-C4-C5 -171°; C5-C6-O8-C9 -63°; C6-O8-C9-F10 -164° | 0.00
- 2: O1-N2-C4-C5 10°; C5-C6-O8-C9 151°; C6-O8-C9-F10 70° | 0.28

O=[N+]([O-])[C@@H]1C[C@]1(F)OC(F)(F)F:

- 1: O1-N2-C4-C5 -170°; C5-C6-O8-C9 60°; C6-O8-C9-F10 -77° | 0.00
- 2: O1-N2-C4-C5 -161°; C5-C6-O8-C9 -152°; C6-O8-C9-F10 45° | 0.28

O=Cc1cccc(OCBr)c1:

- 1: O1-C2-C3-C4 -180°; C6-C7-O8-C9 178°; C7-O8-C9-Br10 77° | 0.00
- 2: O1-C2-C3-C4 1°; C6-C7-O8-C9 -6°; C7-O8-C9-Br10 78° | 0.54
- 3: O1-C2-C3-C4 0°; C6-C7-O8-C9 74°; C7-O8-C9-Br10 75° | 2.02
- 4: O1-C2-C3-C4 180°; C6-C7-O8-C9 179°; C7-O8-C9-Br10 -180° | 3.12
- 5: O1-C2-C3-C4 -1°; C6-C7-O8-C9 -1°; C7-O8-C9-Br10 -180° | 4.13

C1C[C@@H]2CSC[C@@H]3CSCO[C@@]32CO1:

- 1: C4 on C3 equatorial; O11 on C12 axial; C7 on C12 equatorial; C2 on C3 equatorial; C8 on C7 equatorial; O11 on C12 axial; C13 on C12 equatorial; C6 on C7 axial; C13 on C12 axial; C3 on C12 equatorial | 0.00
- 2: differs in other angles | 5.00